**Computed conformers (isolated molecules, atoms numbered as in the SMILES, hydrogens last, from a machine-learned potential, ±0.4 kJ/mol)**

CCc1cc2cccc(N(C)C)c2[nH]1:

{"conformer": "1", "shape": "C1-C2-C3-C4 -2°; C8-C9-N10-C11 -18°", "relative_energy_kj_per_mol": 0.0}
{"conformer": "2", "shape": "C1-C2-C3-C4 -114°; C8-C9-N10-C11 109°", "relative_energy_kj_per_mol": 0.3}
{"conformer": "3", "shape": "C1-C2-C3-C4 -115°; C8-C9-N10-C11 18°", "relative_energy_kj_per_mol": 0.5}
{"conformer": "4", "shape": "C1-C2-C3-C4 115°; C8-C9-N10-C11 -115°", "relative_energy_kj_per_mol": 16.9}

CCc1cc2cccc(NC(C)=O)c2[nH]1:

{"conformer": "1", "shape": "C1-C2-C3-C4 119°; C8-C9-N10-C11 -151°; C9-N10-C11-C12 174°; hydrogen bond N15-H···O13 1.89 Å", "relative_energy_kj_per_mol": 0.0}
{"conformer": "2", "shape": "C1-C2-C3-C4 5°; C8-C9-N10-C11 -154°; C9-N10-C11-C12 174°; hydrogen bond N15-H···O13 1.88 Å", "relative_energy_kj_per_mol": 0.2}
{"conformer": "3", "shape": "C1-C2-C3-C4 2°; C8-C9-N10-C11 -98°; C9-N10-C11-C12 -4°", "relative_energy_kj_per_mol": 16.4}
{"conformer": "4", "shape": "C1-C2-C3-C4 118°; C8-C9-N10-C11 -102°; C9-N10-C11-C12 -1°", "relative_energy_kj_per_mol": 16.8}
{"conformer": "5", "shape": "C1-C2-C3-C4 113°; C8-C9-N10-C11 28°; C9-N10-C11-C12 -177°", "relative_energy_kj_per_mol": 24.2}

CCc1cc2cccc(OC(C)=O)c2[nH]1:

{"conformer": "1", "shape": "C1-C2-C3-C4 2°; C8-C9-O10-C11 -139°; C9-O10-C11-C12 176°; hydrogen bond N15-H···O13 2.09 Å", "relative_energy_kj_per_mol": 0.0}
{"conformer": "2", "shape": "C1-C2-C3-C4 -115°; C8-C9-O10-C11 -138°; C9-O10-C11-C12 174°; hydrogen bond N15-H···O13 2.08 Å", "relative_energy_kj_per_mol": 0.7}
{"conformer": "3", "shape": "C1-C2-C3-C4 -2°; C8-C9-O10-C11 -59°; C9-O10-C11-C12 180°", "relative_energy_kj_per_mol": 6.9}
{"conformer": "4", "shape": "C1-C2-C3-C4 114°; C8-C9-O10-C11 -57°; C9-O10-C11-C12 -179°", "relative_energy_kj_per_mol": 7.6}
{"conformer": "5", "shape": "C1-C2-C3-C4 -114°; C8-C9-O10-C11 63°; C9-O10-C11-C12 -180°", "relative_energy_kj_per_mol": 7.6}

CCc1cc2cccc(S(C)(=O)=O)c2[nH]1:

{"conformer": "1", "shape": "C1-C2-C3-C4 -1°; C8-C9-S10-C11 -88°; hydrogen bond N15-H···O12 2.15 Å", "relative_energy_kj_per_mol": 0.0}
{"conformer": "2", "shape": "C1-C2-C3-C4 -117°; C8-C9-S10-C11 -89°; hydrogen bond N15-H···O13 2.14 Å", "relative_energy_kj_per_mol": 0.3}
{"conformer": "3", "shape": "C1-C2-C3-C4 116°; C8-C9-S10-C11 -87°; hydrogen bond N15-H···O12 2.14 Å", "relative_energy_kj_per_mol": 0.5}

CCc1cccc2cc(-c3ccccc3)[nH]c12:

{"conformer": "1", "shape": "C1-C2-C3-C4 -104°; C8-C9-C10-C11 154°", "relative_energy_kj_per_mol": 0.0}
{"conformer": "2", "shape": "C1-C2-C3-C4 -2°; C8-C9-C10-C11 156°", "relative_energy_kj_per_mol": 1.7}

CCc1cccc2cc(Br)[nH]c12:

{"conformer": "1", "shape": "C1-C2-C3-C4 101°", "relative_energy_kj_per_mol": 0.0}
{"conformer": "2", "shape": "C1-C2-C3-C4 180°", "relative_energy_kj_per_mol": 13.2}